Conformers (computed, isolated molecules, atoms numbered as in the SMILES, hydrogens last, ±0.1 kcal/mol)

CC[C@@H]1C[C@H]1c1ccco1:

| conformer | shape | relative energy (kcal/mol) |
| --- | --- | --- |
| 1 | C1-C2-C3-C4 153°; C4-C5-C6-C7 -18° | 0.00 |
| 2 | C1-C2-C3-C4 -83°; C4-C5-C6-C7 87° | 0.40 |
| 3 | C1-C2-C3-C4 153°; C4-C5-C6-C7 33° | 0.82 |
| 4 | C1-C2-C3-C4 -85°; C4-C5-C6-C7 35° | 0.94 |
| 5 | C1-C2-C3-C4 34°; C4-C5-C6-C7 -16° | 1.57 |

CS(=O)(=O)[C@@H]1CC[C@@H](O)C1:

| conformer | shape | relative energy (kcal/mol) |
| --- | --- | --- |
| 1 | C1-S2-C5-C6 180°; C7-C8-O9-H20 -62° | 0.00 |
| 2 | C1-S2-C5-C6 -180°; C7-C8-O9-H20 180° | 0.49 |
| 3 | C1-S2-C5-C6 -173°; C7-C8-O9-H20 -76° | 1.54 |
| 4 | C1-S2-C5-C6 -173°; C7-C8-O9-H20 -165° | 1.68 |
| 5 | C1-S2-C5-C6 55°; C7-C8-O9-H20 176° | 1.82 |